## Isomers (computed, isolated molecules, 298.15 K, ±1.1 kJ/mol)

### C14H22BN3O4

isomer: relative enthalpy (kJ/mol)
C[C@@](CC#C[C@H]1CCCOC1)(CB(O)OCN)c1nnco1: 0.0
C[C@@](CC#C[C@@H]1CCCOC1)(CB(O)OCN)c1nnco1: 10.7

### C15H12F3N3O2

CC(=O)c1cncc(/C(=C\C(F)(F)F)COc2cccnc2)n1: 0.0
CC(=O)c1cncc(/C(=C/C(F)(F)F)COc2cccnc2)n1: 1.2

### C5H7ClN2

C/N=C(/CCl)CC#N: 0.0
C/N=C(\CCl)CC#N: 0.6

### C9H11N

CC/C=C/c1ccncc1: 0.0
CC/C=C\c1ccncc1: 8.7